Electron affinities of radicals (calculated, isolated molecules, 298.15 K, ±1.8 kJ/mol)

| radical | anion | electron affinity (kJ/mol) |
| --- | --- | --- |
| CC(C)([O])CCl | CC(C)([O-])CCl | 238.4 |
| CC(C)([O])CN | CC(C)([O-])CN | 209.9 |
| CC(C)(O)C[NH] | CC(C)(O)C[NH-] | 131.5 |